Computed conformers of C[C@@H]1CCCC[C@H]1C1CC1 (gas phase, atoms numbered as in the SMILES, hydrogens last, ±0.4 kJ/mol)

conformer  shape                                                        energy above the lowest (kJ/mol)
1          C6-C7-C8-C9 -145°; C1 on C2 equatorial; C8 on C7 equatorial  0.00
2          C6-C7-C8-C9 57°; C1 on C2 equatorial; C8 on C7 equatorial    7.20
3          C6-C7-C8-C9 -152°; C1 on C2 axial; C8 on C7 axial            9.16
4          C6-C7-C8-C9 -176°; C1 on C2 equatorial; C8 on C7 equatorial  18.48
5          C6-C7-C8-C9 118°; C1 on C2 axial; C8 on C7 axial             22.41